**Geometry, computed (gas phase, Å, at the energy minimum)**

CC(=O)CC(=O)CNC(C)=O, C7H11NO3:

Rotational constants (GHz): 1.331, 0.880, 0.649

22
C7H11NO3
H -3.1633 -0.4980 2.0999
C -2.2513 -0.8144 1.5966
C 2.1945 -1.9316 -0.5175
H -1.4594 -0.9128 2.3360
H -0.0942 -0.3647 -1.3990
H 2.5568 -2.4246 0.3788
C 0.8770 0.1256 -1.2832
O 1.7603 -0.0907 0.9287
H -1.2987 2.2503 -0.8010
O -2.5428 0.2449 -0.5299
C 1.6277 -0.5834 -0.1715
C -0.4652 2.0389 -0.1293
H -0.3059 0.8325 1.5850
C -1.9266 0.1922 0.5223
H 1.4433 -2.5446 -1.0147
N -0.9169 1.0537 0.8189
H -2.4441 -1.7757 1.1291
H 3.0189 -1.7988 -1.2191
O 1.4438 2.4227 -1.4854
C 0.7000 1.6030 -1.0014
H -0.1804 2.9596 0.3741
H 1.4265 0.0160 -2.2174

CC(=O)CC(=O)Cc1ccc(N)cc1, C11H13NO2:

Rotational constants (GHz): 1.106, 0.476, 0.391

27
C11H13NO2
C 1.1780 0.4199 2.3157
H -2.0154 -3.0475 -0.3329
H 1.7662 -0.4331 4.0598
H -1.6457 -1.5988 0.6342
C 1.3772 -0.7084 1.5201
H -1.7959 0.6352 -0.6759
C -1.6877 0.1552 -1.6509
H 1.4383 -1.5096 -0.4628
H -3.1666 -1.6834 -0.2453
H 0.5796 2.6654 -0.1546
H 1.6068 -1.6576 1.9872
H 0.7344 2.5219 2.2925
H 1.4304 1.1891 4.1759
C -1.4324 -1.3265 -1.4547
C 0.8881 1.6355 1.6905
C 0.7996 1.7112 0.3087
H 1.4030 1.5110 -2.4041
C 1.2843 -0.6213 0.1360
C -2.1151 -1.9680 -0.2797
O -0.7250 -1.9500 -2.2153
H 1.1867 -0.2388 -2.4588
C 0.8346 0.6804 -1.9882
H -2.6315 0.2722 -2.1858
C 0.9905 0.5855 -0.4952
C -0.6050 0.8654 -2.4408
O -0.8847 1.5688 -3.3841
N 1.2070 0.3262 3.7087

CC(=O)CC(C)C, C6H12O:

Rotational constants (GHz): 4.786, 1.509, 1.343

19
C6H12O
C -1.7667 -0.2528 -0.6272
H 1.1888 -0.0469 1.1586
O 0.4899 2.0072 -0.8918
C 0.5777 -0.0918 0.2500
H -1.5369 0.4302 -1.4428
H -0.6742 -0.6840 2.6327
H -1.6085 -1.2765 -0.9747
H 2.3754 -0.0294 -2.0384
H 2.8493 1.6520 -1.7192
H -2.8234 -0.1448 -0.3840
H 0.7914 -1.0678 -0.1983
H -1.0792 1.0608 0.9089
H -1.0560 -1.9461 1.4603
C 1.1092 0.9911 -0.6653
C 2.4672 0.7405 -1.2708
H -2.3116 -0.8300 1.9913
C -0.8998 0.0315 0.5930
C -1.2548 -0.9088 1.7377
H 3.1621 0.3657 -0.5200

CC(=O)CCC(=O)CB(O)O, C6H11BO4:

Rotational constants (GHz): 2.777, 0.468, 0.452

22
C6H11BO4
H 1.0668 -4.9427 1.2027
O 0.7070 -4.4127 0.4879
H 1.1427 -1.7117 2.0520
C -1.1429 1.5528 -0.2722
O 0.9316 1.6051 -1.4409
H 1.0541 -1.9116 -1.0139
O 1.2081 -2.6770 1.9951
H -0.5820 -2.4855 -0.9125
H 1.2482 4.0292 -0.7885
H 0.6122 3.5800 0.8088
C 0.1485 2.1988 -0.7324
C 0.2261 -2.0695 -0.3109
H -0.4848 4.2233 -0.4027
C -1.1686 0.0751 -0.5944
H -1.2530 1.7246 0.7990
B 0.7363 -3.0858 0.7940
C 0.4006 3.6042 -0.2609
H -1.9683 2.0744 -0.7626
O 0.3870 -0.2123 1.1775
C -0.1311 -0.6970 0.1856
H -0.9980 -0.0974 -1.6566
H -2.1406 -0.3644 -0.3539

CC(=O)CCC(=O)CC(F)(F)F, C7H9F3O2:

Rotational constants (GHz): 2.193, 0.430, 0.424

21
C7H9F3O2
F -1.5763 -0.5685 2.8442
H -0.3850 2.3158 1.8725
F 0.1081 0.4576 3.7061
H 0.7926 -1.3766 -3.6873
O -0.8264 0.4959 -1.7446
C 0.1016 -0.2417 -2.0019
H -0.9652 -1.0335 0.3989
H 0.0709 0.2062 -4.0889
C -1.0086 0.6372 2.9905
F -1.8416 1.3763 3.7278
H 1.6904 0.0982 -3.3660
C 0.6900 -0.3359 -3.3818
C -0.7201 1.3023 1.6711
H 0.5378 -1.4801 1.1882
H 0.6277 -2.1479 -1.2132
H 1.8056 -0.8868 -0.9070
C 0.7358 -1.0997 -0.9274
H -1.6473 1.3286 1.0989
C 0.3478 0.5988 0.8510
O 1.3592 1.1861 0.5457
C 0.1031 -0.8325 0.4233

CC(=O)CCC(=O)CCCO, C8H14O3:

Rotational constants (GHz): 2.265, 0.536, 0.496

25
C8H14O3
C -2.1409 -1.7064 0.3196
H -4.1249 -1.2702 -0.3633
H 0.9012 2.2165 -1.0640
C -3.2372 -1.8052 -0.7018
H 2.5481 -0.6571 -0.2870
C 1.9985 -0.0441 0.4250
H -2.1177 0.4296 0.1416
H 3.5059 1.4683 0.3285
O -1.5130 -2.6717 0.6946
H -2.5332 -0.1868 1.7344
H 2.4795 2.9744 -1.2331
O 2.3097 1.2001 -2.1809
C 1.9773 2.0206 -1.0793
H -0.2425 0.7380 1.8713
H -0.1445 -1.0078 1.9922
C -0.4185 -0.1908 1.3222
H 1.6634 0.4853 -2.1930
H 2.2389 -0.3793 1.4334
O 0.1173 -0.3528 -0.9900
C -1.8609 -0.3253 0.8838
H 2.0126 2.0338 1.0630
H -3.4736 -2.8452 -0.9021
C 2.4196 1.4239 0.2524
H -2.8937 -1.3212 -1.6169
C 0.5288 -0.2264 0.1493